## Conformers (computed, gas phase, atoms numbered as in the SMILES, hydrogens last, from a machine-learned potential, ±0.4 kJ/mol)

### Nc1ccc(/C=C/C=C/C=C\Cl)cc1

| conformer | shape | energy above the lowest (kJ/mol) |
| --- | --- | --- |
| 1 | H15-N1-C2-C3 -157°; C4-C5-C6-C7 178°; C6-C7-C8-C9 -180°; C8-C9-C10-C11 -180° | 0.0 |
| 2 | H15-N1-C2-C3 -27°; C4-C5-C6-C7 8°; C6-C7-C8-C9 22°; C8-C9-C10-C11 179° | 14.0 |
| 3 | H15-N1-C2-C3 25°; C4-C5-C6-C7 178°; C6-C7-C8-C9 -180°; C8-C9-C10-C11 -4° | 15.5 |

### Nc1ccc(/C=C/C=C\C=C\Cl)cc1

| conformer | shape | energy above the lowest (kJ/mol) |
| --- | --- | --- |
| 1 | H15-N1-C2-C3 157°; C4-C5-C6-C7 -2°; C6-C7-C8-C9 -180°; C8-C9-C10-C11 -179° | 0.0 |
| 2 | H15-N1-C2-C3 -158°; C4-C5-C6-C7 2°; C6-C7-C8-C9 -175°; C8-C9-C10-C11 40° | 12.3 |
| 3 | H15-N1-C2-C3 26°; C4-C5-C6-C7 168°; C6-C7-C8-C9 -38°; C8-C9-C10-C11 172° | 13.9 |
| 4 | H15-N1-C2-C3 -27°; C4-C5-C6-C7 12°; C6-C7-C8-C9 39°; C8-C9-C10-C11 -174° | 14.0 |

### C[C@@]1(S(N)(=O)=O)CCCOC1

| conformer | shape | energy above the lowest (kJ/mol) |
| --- | --- | --- |
| 1 | C1-C2-S3-N4 -60°; C2-S3-N4-H15 113°; C1 on C2 axial; S3 on C2 equatorial | 0.0 |
| 2 | C1-C2-S3-N4 180°; C2-S3-N4-H15 119°; C1 on C2 axial; S3 on C2 equatorial | 1.1 |
| 3 | C1-C2-S3-N4 176°; C2-S3-N4-H15 77°; C1 on C2 equatorial; S3 on C2 axial | 6.1 |
| 4 | C1-C2-S3-N4 -64°; C2-S3-N4-H15 -118°; C1 on C2 equatorial; S3 on C2 axial | 9.0 |
| 5 | C1-C2-S3-N4 56°; C2-S3-N4-H15 125°; C1 on C2 equatorial; S3 on C2 axial | 10.1 |

### O=C(/C=C/C1CCC1)Cc1ccco1

| conformer | shape | energy above the lowest (kJ/mol) |
| --- | --- | --- |
| 1 | O1-C2-C3-C4 1°; C3-C4-C5-C6 -128°; O1-C2-C9-C10 -124°; C2-C9-C10-C11 84° | 0.0 |
| 2 | O1-C2-C3-C4 2°; C3-C4-C5-C6 -128°; O1-C2-C9-C10 -140°; C2-C9-C10-C11 -117° | 0.0 |
| 3 | O1-C2-C3-C4 179°; C3-C4-C5-C6 -128°; O1-C2-C9-C10 109°; C2-C9-C10-C11 -63° | 1.4 |
| 4 | O1-C2-C3-C4 0°; C3-C4-C5-C6 124°; O1-C2-C9-C10 116°; C2-C9-C10-C11 -42° | 2.0 |
| 5 | O1-C2-C3-C4 2°; C3-C4-C5-C6 133°; O1-C2-C9-C10 -116°; C2-C9-C10-C11 38° | 2.1 |

### CSCBC1CCC1

| conformer | shape | energy above the lowest (kJ/mol) |
| --- | --- | --- |
| 1 | C1-S2-C3-B4 -179°; S2-C3-B4-C5 4°; C3-B4-C5-C6 95° | 0.0 |
| 2 | C1-S2-C3-B4 179°; S2-C3-B4-C5 -170°; C3-B4-C5-C6 92° | 4.1 |

### NC(=O)/C=N/CC=O

| conformer | shape | energy above the lowest (kJ/mol) |
| --- | --- | --- |
| 1 | H9-N1-C2-O3 179°; N1-C2-C4-N5 0°; C4-N5-C6-C7 -131°; N5-C6-C7-O8 152° | 0.0 |
| 2 | H9-N1-C2-O3 -176°; N1-C2-C4-N5 2°; C4-N5-C6-C7 113°; N5-C6-C7-O8 -10° | 2.5 |
| 3 | H9-N1-C2-O3 180°; N1-C2-C4-N5 0°; C4-N5-C6-C7 -180°; N5-C6-C7-O8 0° | 10.2 |